Computed conformers (gas phase, atoms numbered as in the SMILES, hydrogens last, from a machine-learned potential, ±0.4 kJ/mol)

CO[C@@H]1CC[C@@H]2NCN[C@]21CC[C@@]1([Si](C)(C)C)CNCSC1:

conformer  shape                                                                                                                                                  ΔE (kJ/mol)
1          C1-O2-C3-C4 -175°; N9-C10-C11-C12 -34°; C10-C11-C12-C13 -163°; C11-C12-C13-Si14 -57°; C12-C13-Si14-C15 -42°; C12 on C13 axial; Si14 on C13 equatorial  0.0
2          C1-O2-C3-C4 -160°; N9-C10-C11-C12 47°; C10-C11-C12-C13 172°; C11-C12-C13-Si14 -78°; C12-C13-Si14-C15 173°                                              10.7
3          C1-O2-C3-C4 18°; N9-C10-C11-C12 56°; C10-C11-C12-C13 -160°; C11-C12-C13-Si14 75°; C12-C13-Si14-C15 164°; C12 on C13 axial; Si14 on C13 equatorial      16.3
4          C1-O2-C3-C4 -159°; N9-C10-C11-C12 47°; C10-C11-C12-C13 161°; C11-C12-C13-Si14 167°; C12-C13-Si14-C15 47°                                               18.4

CO[C@@H]1CC[C@@H]2NCN[C@]21CC[C@]1([Si](C)(C)C)CNCSC1:

conformer  shape                                                                                                                                                  ΔE (kJ/mol)
1          C1-O2-C3-C4 -166°; N9-C10-C11-C12 53°; C10-C11-C12-C13 -165°; C11-C12-C13-Si14 -167°; C12-C13-Si14-C15 -37°; C12 on C13 equatorial; Si14 on C13 axial  0.0
2          C1-O2-C3-C4 -71°; N9-C10-C11-C12 -56°; C10-C11-C12-C13 170°; C11-C12-C13-Si14 -64°; C12-C13-Si14-C15 -31°; C12 on C13 equatorial; Si14 on C13 axial    10.7
3          C1-O2-C3-C4 -160°; N9-C10-C11-C12 50°; C10-C11-C12-C13 157°; C11-C12-C13-Si14 69°; C12-C13-Si14-C15 -57°                                               12.8
4          C1-O2-C3-C4 -165°; N9-C10-C11-C12 62°; C10-C11-C12-C13 -168°; C11-C12-C13-Si14 -167°; C12-C13-Si14-C15 -167°                                           15.6
5          C1-O2-C3-C4 -165°; N9-C10-C11-C12 53°; C10-C11-C12-C13 -175°; C11-C12-C13-Si14 -168°; C12-C13-Si14-C15 -167°                                           22.5

C#C[C@@]1(Cl)C[C@@H](/C=N/O)[C@@H]1C(=O)OC:

conformer  shape                                                                          ΔE (kJ/mol)
1          C5-C6-C7-N8 -2°; C7-N8-O9-H20 179°; C6-C10-C11-O12 10°; C10-C11-O13-C14 177°   0.0
2          C5-C6-C7-N8 103°; C7-N8-O9-H20 -178°; C6-C10-C11-O12 5°; C10-C11-O13-C14 177°  0.7
3          C5-C6-C7-N8 -126°; C7-N8-O9-H20 179°; C6-C10-C11-O12 5°; C10-C11-O13-C14 176°  4.3